**Bond dissociation enthalpies, calculated (gas phase, 298.15 K, ±0.5 kcal/mol)**

**Cc1ccc(-c2ccn[nH]2)cc1**

| bond | radicals formed | bond dissociation enthalpy (kcal/mol) |
| --- | --- | --- |
| C-C | Cc1cc[c]cc1 + [c]1ccn[nH]1 | 126.1 |
| C-H | Cc1ccc(-c2[c]cn[nH]2)cc1 + [H] | 120.3 |
| C-H | Cc1ccc(-c2c[c]n[nH]2)cc1 + [H] | 117.2 |
| C-H | Cc1[c]cc(-c2ccn[nH]2)cc1 + [H] | 112.7 |
| C-H | Cc1c[c]c(-c2ccn[nH]2)cc1 + [H] | 111.8 |
| C-C | [CH3] + [c]1ccc(-c2ccn[nH]2)cc1 | 103.8 |
| N-H | Cc1ccc(C2=CC=N[N]2)cc1 + [H] | 99.8 |
| C-H | [CH2]c1ccc(-c2ccn[nH]2)cc1 + [H] | 88.6 |

**Cc1ccn[nH]1**

| bond | radicals formed | bond dissociation enthalpy (kcal/mol) |
| --- | --- | --- |
| C-H | Cc1[c]cn[nH]1 + [H] | 120.4 |
| C-H | Cc1c[c]n[nH]1 + [H] | 117.0 |
| C-C | [CH3] + [c]1ccn[nH]1 | 111.2 |
| N-H | CC1=CC=N[N]1 + [H] | 105.1 |
| C-H | [CH2]c1ccn[nH]1 + [H] | 89.7 |

**ClCc1cc[nH]n1**

| bond | radicals formed | bond dissociation enthalpy (kcal/mol) |
| --- | --- | --- |
| C-H | ClCc1[c]c[nH]n1 + [H] | 121.1 |
| C-H | ClCc1c[c][nH]n1 + [H] | 119.6 |
| N-H | ClCC1=N[N]C=C1 + [H] | 108.5 |
| C-C | [CH2]Cl + [c]1cc[nH]n1 | 106.4 |
| C-H | Cl[CH]c1cc[nH]n1 + [H] | 88.8 |
| C-Cl | [Cl] + [CH2]c1cc[nH]n1 | 73.6 |

**ClCc1ccn[nH]1**

| bond | radicals formed | bond dissociation enthalpy (kcal/mol) |
| --- | --- | --- |
| C-H | ClCc1[c]cn[nH]1 + [H] | 120.6 |
| C-H | ClCc1c[c]n[nH]1 + [H] | 117.4 |
| C-C | [CH2]Cl + [c]1ccn[nH]1 | 107.5 |
| N-H | ClCC1=CC=N[N]1 + [H] | 107.4 |
| C-H | Cl[CH]c1ccn[nH]1 + [H] | 85.9 |
| C-Cl | [Cl] + [CH2]c1ccn[nH]1 | 70.5 |

**Clc1cc(Oc2ccccc2)n[nH]1**

| bond | radicals formed | bond dissociation enthalpy (kcal/mol) |
| --- | --- | --- |
| C-H | Clc1[c]c(Oc2ccccc2)n[nH]1 + [H] | 122.3 |
| C-H | Clc1cc(Oc2[c]cccc2)n[nH]1 + [H] | 113.4 |
| C-H | Clc1cc(Oc2cc[c]cc2)n[nH]1 + [H] | 113.4 |
| C-H | Clc1cc(Oc2c[c]ccc2)n[nH]1 + [H] | 112.7 |
| C-Cl | [Cl] + [c]1cc(Oc2ccccc2)n[nH]1 | 100.2 |
| N-H | ClC1=CC(Oc2ccccc2)=N[N]1 + [H] | 96.4 |
| C-O | Clc1c[c]n[nH]1 + [O]c1ccccc1 | 84.3 |
| C-O | [O]c1cc(Cl)[nH]n1 + [c]1ccccc1 | 79.0 |

**Clc1cc[nH]n1**

| bond | radicals formed | bond dissociation enthalpy (kcal/mol) |
| --- | --- | --- |
| C-H | Clc1[c]c[nH]n1 + [H] | 122.1 |
| C-H | Clc1c[c][nH]n1 + [H] | 119.6 |
| N-H | ClC1=N[N]C=C1 + [H] | 105.3 |
| C-Cl | [Cl] + [c]1cc[nH]n1 | 99.7 |

**Clc1ccc(-c2ccn[nH]2)cc1**

| bond | radicals formed | bond dissociation enthalpy (kcal/mol) |
| --- | --- | --- |
| C-C | Clc1cc[c]cc1 + [c]1ccn[nH]1 | 126.0 |
| C-H | Clc1ccc(-c2[c]cn[nH]2)cc1 + [H] | 120.4 |
| C-H | Clc1ccc(-c2c[c]n[nH]2)cc1 + [H] | 117.4 |
| C-H | Clc1[c]cc(-c2ccn[nH]2)cc1 + [H] | 114.6 |
| C-H | Clc1c[c]c(-c2ccn[nH]2)cc1 + [H] | 112.2 |
| N-H | Clc1ccc(C2=CC=N[N]2)cc1 + [H] | 100.2 |
| C-Cl | [Cl] + [c]1ccc(-c2ccn[nH]2)cc1 | 97.0 |

**FC(F)(F)Oc1cc(Br)n[nH]1**

| bond | radicals formed | bond dissociation enthalpy (kcal/mol) |
| --- | --- | --- |
| C-F | [F] + F[C](F)Oc1cc(Br)n[nH]1 | 127.4 |
| C-H | FC(F)(F)Oc1[c]c(Br)n[nH]1 + [H] | 123.3 |
| C-O | [O]C(F)(F)F + Brc1c[c][nH]n1 | 112.7 |
| N-H | FC(F)(F)OC1=CC(Br)=N[N]1 + [H] | 99.5 |
| C-Br | FC(F)(F)Oc1c[c]n[nH]1 + [Br] | 84.2 |
| C-O | F[C](F)F + [O]c1cc(Br)n[nH]1 | 69.4 |